## Computed enthalpies of isomers of C10H17BO2 (isolated molecules, 298.15 K, ±1 kJ/mol)

| isomer | ΔH relative to the lowest isomer listed (kJ/mol) |
| --- | --- |
| OB(O)[C@@H]1CCC=C[C@@H]1C1CCC1 | 0.0 |
| OB(O)[C@@H]1CCC=C[C@H]1C1CCC1 | 3.1 |